Calculated conformers of NC(=O)[C@H](N)Cc1ccccc1 (isolated molecules, atoms numbered as in the SMILES, hydrogens last, ±0.1 kcal/mol)

conformer	shape	relative energy (kcal/mol)
1	H13-N1-C2-O3 176°; N1-C2-C4-N5 -12°; C2-C4-N5-H16 -86°; C2-C4-C6-C7 72°; C4-C6-C7-C8 -81°	0.00
2	H13-N1-C2-O3 -177°; N1-C2-C4-N5 17°; C2-C4-N5-H16 79°; C2-C4-C6-C7 -173°; C4-C6-C7-C8 -104°	0.30
3	H13-N1-C2-O3 6°; N1-C2-C4-N5 -13°; C2-C4-N5-H16 -80°; C2-C4-C6-C7 -172°; C4-C6-C7-C8 -101°	0.88
4	H13-N1-C2-O3 -166°; N1-C2-C4-N5 13°; C2-C4-N5-H16 -169°; C2-C4-C6-C7 57°; C4-C6-C7-C8 -91°	1.63
5	H13-N1-C2-O3 162°; N1-C2-C4-N5 -144°; C2-C4-N5-H16 69°; C2-C4-C6-C7 -59°; C4-C6-C7-C8 103°	2.05